Computed electron affinities of radicals (isolated molecules, 298.15 K, ±0.6 kcal/mol):

| radical | anion | electron affinity (kcal/mol) |
| --- | --- | --- |
| C=Cc1cccc(C(=O)OCC[O])c1 | C=Cc1cccc(C(=O)OCC[O-])c1 | 51.5 |